Electron affinities of radicals (computed, gas phase, 298.15 K, machine-learned potential, ±2 kJ/mol)

radical: anion, electron affinity (kJ/mol)
- [CH2]C(=O)OCOC(=O)NCC=C: C=CCNC(=O)OCOC([CH2-])=O, 204
- [CH2]C(=O)Oc1ccc2c(Cl)c[nH]c2c1: [CH2-]C(=O)Oc1ccc2c(Cl)c[nH]c2c1, 219
- O=[N+]([O-])c1c[nH]c2cc([S])ccc12: O=[N+]([O-])c1c[nH]c2cc([S-])ccc12, 256
- CC(=O)Oc1ccc2c(c1)[N]C=C2Cl: CC(=O)Oc1ccc2c(Cl)c[n-]c2c1, 274
- C=CC[N]C(=O)OCOC(C)=O: C=CC[N-]C(=O)OCOC(C)=O, 300
- O=[N+]([O-])C1=C[N]c2cc(S)ccc21: O=[N+]([O-])c1c[n-]c2cc(S)ccc12, 345